Proton affinities of OC1CC1C=CS, computed (gas phase, 298.15 K, ±0.4 kcal/mol)

ion formed,atom,proton affinity (kcal/mol)
[OH2+]C1CC1C=CS,O,196.4
OC1CC1C=C[SH2+],S,190.2